Reaction thermochemistry (computed, isolated molecules, 298.15 K, from a machine-learned potential, ±3 kJ/mol):

reaction	reaction enthalpy (kJ/mol)
CS(=O)(=O)CC(O)CC#N = CS(=O)(=O)C=CCC#N + water (O)	66
C1CNCCC2NCOC2C1 + chlorine (ClCl) = ClC12CCCNCCC1NCO2 + hydrogen chloride (Cl)	-144
CN(C)COc1cccc(-c2ccccc2)c1 + chlorine (ClCl) = CN(C)C(Cl)Oc1cccc(-c2ccccc2)c1 + hydrogen chloride (Cl)	-138
O=Cc1ccncc1COc1cc[nH]n1 + methane (C) = COc1cc[nH]n1 + Cc1cnccc1C=O	14
COC(=O)CC(CC=O)C(=O)O + hydroxylamine (NO) = COC(=O)CC(CC=NO)C(=O)O + water (O)	-49
COc1ccc(C=C(Br)C2CC2)cc1 + hydrogen chloride (Cl) = COc1ccc(C=C(Cl)C2CC2)cc1 + hydrogen bromide (Br)	5